Calculated heats of reaction (gas phase, 298.15 K, from a machine-learned potential, ±3 kJ/mol)

reaction: ΔH (kJ/mol); Gibbs energy of reaction (kJ/mol)
N#Cc1coc(C(=O)O)n1 + CN = CNC(=O)c1nc(C#N)co1 + O: -53.1; -52.1
N#Cc1coc(C(F)(F)F)n1 + C = Cc1nc(C#N)co1 + FC(F)F: -31.0; -39.1
N#Cc1coc(C(N)=O)n1 + C = C#N + Cc1coc(C(N)=O)n1: 11.8; 8.8
N#Cc1coc(C2CC2)n1 + ClCl = N#Cc1coc(C2CC2Cl)n1 + Cl: -112.4; -110.2
N#Cc1coc(CN)n1 + ClCl = N#Cc1coc(C(N)Cl)n1 + Cl: -128.5; -124.3
N#Cc1coc(Cc2ccccc2)n1 + O[N+](=O)[O-] = N#Cc1nc(Cc2ccccc2)oc1[N+](=O)[O-] + O: -77.2; -70.7